Conformers (calculated, isolated molecules, atoms numbered as in the SMILES, hydrogens last, machine-learned potential, ±0.004 eV):

CN(C)[C@]12CCC[C@H]1NC[C@H]1C[C@@H](Cl)CC[C@@H]1C2:

conformer	shape	ΔE (eV)
1	C1-N2-C4-C5 -69°; C10 on C11 equatorial; Cl14 on C13 equatorial; C18 on C17 equatorial	0.000
2	C1-N2-C4-C5 170°; C10 on C11 equatorial; Cl14 on C13 equatorial; C18 on C17 equatorial	0.030
3	C1-N2-C4-C5 167°; C10 on C11 equatorial; Cl14 on C13 equatorial; C18 on C17 equatorial	0.058
4	C1-N2-C4-C5 48°; C10 on C11 equatorial; Cl14 on C13 equatorial; C18 on C17 equatorial	0.096
5	C1-N2-C4-C5 62°; C10 on C11 equatorial; Cl14 on C13 equatorial; C18 on C17 equatorial	0.105

CN(C)[C@]12CCC[C@H]1NC[C@@H]1C[C@H](Cl)CC[C@H]1C2:

conformer	shape	ΔE (eV)
1	C1-N2-C4-C5 -50°; C10 on C11 equatorial; Cl14 on C13 equatorial; C18 on C17 equatorial	0.000
2	C1-N2-C4-C5 52°; C10 on C11 equatorial; Cl14 on C13 equatorial; C18 on C17 equatorial	0.013
3	C1-N2-C4-C5 -50°; C10 on C11 equatorial; Cl14 on C13 equatorial; C18 on C17 equatorial	0.091
4	C1-N2-C4-C5 84°; C10 on C11 equatorial; Cl14 on C13 equatorial; C18 on C17 equatorial	0.099
5	C1-N2-C4-C5 71°; C10 on C11 equatorial; Cl14 on C13 equatorial; C18 on C17 equatorial	0.118

CN(C)[C@]12CCCC[C@H]1[C@@H](CCc1ccc3ccccc3c1)ON2:

conformer	shape	ΔE (eV)
1	C1-N2-C4-C5 61°; C9-C10-C11-C12 -87°; C10-C11-C12-C13 56°; C11-C12-C13-C14 -102°; N2 on C4 equatorial; N24 on C4 axial; C10 on C9 equatorial	0.000
2	C1-N2-C4-C5 64°; C9-C10-C11-C12 176°; C10-C11-C12-C13 60°; C11-C12-C13-C14 85°; N2 on C4 equatorial; N24 on C4 axial; C10 on C9 equatorial	0.013
3	C1-N2-C4-C5 64°; C9-C10-C11-C12 176°; C10-C11-C12-C13 59°; C11-C12-C13-C14 -86°; N2 on C4 equatorial; N24 on C4 axial; C10 on C9 equatorial	0.020
4	C1-N2-C4-C5 71°; C9-C10-C11-C12 -64°; C10-C11-C12-C13 -51°; C11-C12-C13-C14 -64°; N2 on C4 equatorial; N24 on C4 axial; C10 on C9 equatorial	0.022
5	C1-N2-C4-C5 57°; C9-C10-C11-C12 180°; C10-C11-C12-C13 -180°; C11-C12-C13-C14 -76°; N2 on C4 equatorial; N24 on C4 axial; C10 on C9 equatorial	0.051